Calculated bond lengths and angles of C[Si](C)(C)CC(O)(O)F (gas phase, atoms numbered as in the SMILES, hydrogens last)

| bond | length (Å) |
| --- | --- |
| C1-Si2 | 1.863 |
| Si2-C3 | 1.864 |
| Si2-C4 | 1.870 |
| Si2-C5 | 1.894 |
| C5-C6 | 1.507 |
| C6-O7 | 1.387 |
| C6-O8 | 1.365 |
| C6-F9 | 1.395 |

| angle | value (degrees) |
| --- | --- |
| C1-Si2-C3 | 110.5 |
| C1-Si2-C4 | 109.9 |
| C1-Si2-C5 | 111.0 |
| C3-Si2-C4 | 109.4 |
| C3-Si2-C5 | 110.2 |
| C4-Si2-C5 | 105.7 |
| Si2-C5-C6 | 116.9 |
| C5-C6-O7 | 115.3 |
| C5-C6-O8 | 110.6 |
| C5-C6-F9 | 107.9 |
| O7-C6-O8 | 107.5 |
| O7-C6-F9 | 106.3 |
| O8-C6-F9 | 109.1 |